## Vibrations of O=Cc1ccc(O[C@H](c2nnon2)[N+](=O)[O-])cc1, C9H6N4O5, computed (isolated molecules, harmonic)

Vibrational wavenumbers, cm⁻¹: 21, 37, 41, 56, 71, 97, 108, 173, 175, 206, 277, 317, 337, 364, 382, 424, 446, 517, 569, 589, 632, 657, 658, 669, 720, 735, 790, 811, 818, 851, 858, 894, 910, 954, 961, 997, 1022, 1030, 1047, 1086, 1127, 1169, 1193, 1238, 1264, 1311, 1328, 1335, 1345, 1371, 1382, 1418, 1458, 1478, 1547, 1608, 1637, 1649, 1657, 1758, 2934, 3108, 3180, 3204, 3208, 3217
Zero-point energy: 415.3 kJ/mol
Entropy at 298.15 K (vibrations below 60 cm^-1 counted as 60): 524.3 J/(mol K)
Rotational constants (GHz): 1.133, 0.192, 0.178